Geometry (computed, gas phase, Å, at the energy minimum)

NC(=O)/C=C\C=N/c1ccc([N+](=O)[O-])cc1, C10H9N3O3:

Rotational constants (GHz): 1.544, 0.190, 0.181

25
NC(=O)/C=C\C=N/c1ccc([N+](=O)[O-])cc1
H -3.51 2.34 -0.01
H 0.35 -2.58 -1.46
H -0.89 1.23 3.17
H 3.13 0.05 -1.20
C 3.07 -2.10 -1.67
C 0.12 -1.64 -0.97
C 2.47 -0.81 -1.25
H 4.80 -2.80 -2.48
N -1.07 -1.49 -0.52
C -1.29 1.02 2.19
C -2.22 1.88 1.64
O -2.13 3.24 3.49
C -2.38 0.53 -0.33
H -2.81 0.31 -1.29
N -2.64 3.06 2.39
N 4.35 -1.98 -2.13
C -2.78 1.65 0.39
H -0.16 -0.78 1.88
C -1.41 -0.33 0.20
H 4.78 -1.08 -2.27
C -0.88 -0.09 1.47
O 2.51 -3.17 -1.61
O -3.47 3.79 1.88
C 1.18 -0.62 -0.92
H 0.87 0.37 -0.61

O=C(O)C/C=C/CF, C5H7FO2:

Rotational constants (GHz): 7.544, 0.693, 0.654

15
O=C(O)C/C=C/CF
O 0.88 -1.64 -1.81
F -1.04 0.75 3.44
H 0.81 0.03 3.19
C -0.29 0.38 -1.17
C 0.48 -0.54 -2.09
O 0.66 0.02 -3.30
H 1.15 -0.62 -3.83
H -0.74 -1.17 0.33
C -0.05 0.55 1.30
H -0.51 -1.03 2.66
C -0.39 -0.15 0.22
H 0.17 1.36 -1.20
C -0.15 -0.01 2.68
H 0.31 1.57 1.21
H -1.29 0.49 -1.61

O=C(O)C/C=C\CF, C5H7FO2:

Rotational constants (GHz): 4.287, 1.044, 0.937

15
O=C(O)C/C=C\CF
O -0.50 -1.08 2.67
H 0.54 -0.08 -2.62
H 0.98 0.66 1.11
H 1.56 -0.96 1.40
H 1.60 -1.41 -0.95
C -0.55 -0.73 1.37
O -1.58 -0.67 0.75
H -1.41 -1.23 2.95
C 0.97 -0.58 -0.64
F -0.21 2.35 -2.16
C 0.38 0.15 -1.58
H -0.49 1.65 -0.30
H -1.58 1.01 -1.54
C 0.82 -0.38 0.84
C -0.55 1.29 -1.32

COBCc1ccc(OC)cc1, C9H13BO2:

Rotational constants (GHz): 2.324, 0.393, 0.371

25
COBCc1ccc(OC)cc1
H -2.01 0.17 -2.10
H -1.66 -4.01 -0.77
H -0.42 1.81 -1.14
H 2.01 2.17 -0.42
O 0.57 3.01 1.63
H 1.17 1.12 2.58
C 1.11 -1.05 -0.22
H -1.18 3.57 2.52
C -0.13 3.45 2.78
C 0.21 -1.98 -0.75
C 1.85 1.33 0.26
B 1.19 1.81 1.61
C -0.91 -1.53 -1.43
C -1.13 -0.16 -1.57
H -0.74 -4.07 -2.29
C -0.24 0.75 -1.03
H 2.82 0.85 0.45
C -1.67 -3.73 -1.83
C 0.91 0.32 -0.35
H -2.51 -4.21 -2.32
H 0.41 -3.03 -0.62
H -0.04 2.73 3.60
O -1.85 -2.34 -1.99
H 0.27 4.41 3.08
H 1.98 -1.41 0.31